Conformers, calculated (gas phase, atoms numbered as in the SMILES, hydrogens last, machine-learned potential, ±0.4 kJ/mol)

**C=CO[C@@H](/C=C\C(C)C)Cc1ccccc1**

conformer  shape                                                                                        energy above the lowest (kJ/mol)
1          C1-C2-O3-C4 -178°; C2-O3-C4-C5 68°; O3-C4-C5-C6 -133°; C5-C6-C7-C8 120°; O3-C4-C10-C11 172°  0.0
2          C1-C2-O3-C4 -2°; C2-O3-C4-C5 78°; O3-C4-C5-C6 -142°; C5-C6-C7-C8 130°; O3-C4-C10-C11 66°     1.8
3          C1-C2-O3-C4 0°; C2-O3-C4-C5 159°; O3-C4-C5-C6 -148°; C5-C6-C7-C8 -115°; O3-C4-C10-C11 -62°   6.7

**COc1cc([C@@H](C)CP(C)C)cnc1F**

conformer  shape                                                                    energy above the lowest (kJ/mol)
1          C1-O2-C3-C4 -1°; C4-C5-C6-C7 -58°; C5-C6-C8-P9 64°; C6-C8-P9-C10 173°    0.0
2          C1-O2-C3-C4 2°; C4-C5-C6-C7 135°; C5-C6-C8-P9 58°; C6-C8-P9-C10 166°     0.2
3          C1-O2-C3-C4 -1°; C4-C5-C6-C7 -34°; C5-C6-C8-P9 -54°; C6-C8-P9-C10 -164°  1.1
4          C1-O2-C3-C4 1°; C4-C5-C6-C7 -60°; C5-C6-C8-P9 167°; C6-C8-P9-C10 -77°    3.0
5          C1-O2-C3-C4 2°; C4-C5-C6-C7 125°; C5-C6-C8-P9 65°; C6-C8-P9-C10 78°      5.8

**C[C@@H](S)O[N+](=O)[O-]**

conformer  shape                                                    energy above the lowest (kJ/mol)
1          C1-C2-S3-H12 -165°; C1-C2-O4-N5 167°; C2-O4-N5-O6 -7°    0.0
2          C1-C2-S3-H12 48°; C1-C2-O4-N5 79°; C2-O4-N5-O6 -174°     7.5
3          C1-C2-S3-H12 47°; C1-C2-O4-N5 -68°; C2-O4-N5-O6 -177°    11.5
4          C1-C2-S3-H12 -154°; C1-C2-O4-N5 -66°; C2-O4-N5-O6 -172°  15.0

**C=C[C@@H]1C[C@@H](C(C)=O)C[C@@H]1/N=N/c1cccc(O)c1**

conformer  shape                                                                                                  energy above the lowest (kJ/mol)
1          C1-C2-C3-C4 -120°; C4-C5-C6-C7 -86°; C9-C10-N11-N12 122°; N11-N12-C13-C14 -2°; C16-C17-O18-H36 0°      0.0
2          C1-C2-C3-C4 -121°; C4-C5-C6-C7 -166°; C9-C10-N11-N12 122°; N11-N12-C13-C14 -2°; C16-C17-O18-H36 -180°  0.6
3          C1-C2-C3-C4 -10°; C4-C5-C6-C7 -165°; C9-C10-N11-N12 126°; N11-N12-C13-C14 167°; C16-C17-O18-H36 179°   1.1
4          C1-C2-C3-C4 -7°; C4-C5-C6-C7 -86°; C9-C10-N11-N12 131°; N11-N12-C13-C14 -1°; C16-C17-O18-H36 0°        2.4

**C=C(C)[C@@H](CC=O)CCCl**

conformer  shape                                                                                       energy above the lowest (kJ/mol)
1          C1-C2-C4-C5 115°; C2-C4-C5-C6 -161°; C4-C5-C6-O7 5°; C2-C4-C8-C9 60°; C4-C8-C9-Cl10 -180°   0.0
2          C1-C2-C4-C5 -56°; C2-C4-C5-C6 -65°; C4-C5-C6-O7 -6°; C2-C4-C8-C9 56°; C4-C8-C9-Cl10 65°     0.2
3          C1-C2-C4-C5 119°; C2-C4-C5-C6 -54°; C4-C5-C6-O7 124°; C2-C4-C8-C9 56°; C4-C8-C9-Cl10 178°   1.4
4          C1-C2-C4-C5 123°; C2-C4-C5-C6 -52°; C4-C5-C6-O7 123°; C2-C4-C8-C9 179°; C4-C8-C9-Cl10 -58°  2.3
5          C1-C2-C4-C5 -57°; C2-C4-C5-C6 -65°; C4-C5-C6-O7 -7°; C2-C4-C8-C9 59°; C4-C8-C9-Cl10 179°    2.8

**COC(=O)N1C[C@@](O)(C(C)C)C[C@@H]1O**

conformer  shape                                                                                                                                                             energy above the lowest (kJ/mol)
1          C1-O2-C3-O4 -1°; O2-C3-N5-C6 -16°; C6-C7-O8-H20 -74°; C6-C7-C9-C10 -62°; C12-C13-O14-H31 -175°; hydrogen bond O8-H···O14 2.05 Å; hydrogen bond O14-H···O4 2.19 Å  0.0
2          C1-O2-C3-O4 -1°; O2-C3-N5-C6 -17°; C6-C7-O8-H20 -73°; C6-C7-C9-C10 -58°; C12-C13-O14-H31 -175°; hydrogen bond O8-H···O14 2.01 Å; hydrogen bond O14-H···O4 2.18 Å  4.8
3          C1-O2-C3-O4 -1°; O2-C3-N5-C6 -15°; C6-C7-O8-H20 -75°; C6-C7-C9-C10 51°; C12-C13-O14-H31 -175°; hydrogen bond O8-H···O14 2.02 Å; hydrogen bond O14-H···O4 2.18 Å   6.1
4          C1-O2-C3-O4 -3°; O2-C3-N5-C6 170°; C6-C7-O8-H20 -73°; C6-C7-C9-C10 175°; C12-C13-O14-H31 -176°; hydrogen bond O8-H···O14 2.06 Å                                   6.7